Calculated forces (eV/Å, ±0.009) and positions (Å), distorted molecules. Atoms in the order of the SMILES, hydrogens last

C/N=C(\Cc1ccc(N)cc1)c1cccs1:

Energy above the relaxed shape: 5.275 eV

{"atoms": ["C", "N", "C", "C", "C", "C", "C", "C", "N", "C", "C", "C", "C", "C", "C", "S", "H", "H", "H", "H", "H", "H", "H", "H", "H", "H", "H", "H", "H", "H"],
 "forces": [[-4.733, -5.715, 0.994], [-3.203, 2.324, -0.065], [0.337, -0.485, -0.444], [-2.071, -0.269, -1.207], [5.255, 5.643, 4.441], [-2.29, -1.193, 7.544], [-4.701, -3.586, 0.115], [0.507, -1.009, 2.156], [-0.817, -1.999, 2.047], [2.466, 3.28, 2.555], [-3.84, -3.105, -5.2], [3.275, -3.574, -0.631], [-1.229, 12.672, -1.103], [8.529, -6.082, 0.19], [-3.277, 2.656, -0.566], [-1.191, -0.154, 0.691], [1.31, 2.57, 1.06], [0.5, 0.35, 0.19], [2.068, 1.398, -1.66], [0.129, -1.324, 1.05], [1.314, -0.522, -1.559], [1.492, 0.677, -5.38], [3.112, 1.913, -1.364], [0.651, 1.998, -3.417], [-1.351, -0.629, -0.159], [0.634, 0.104, -1.127], [1.03, 0.403, -0.127], [-1.697, -3.624, 0.249], [-2.581, 0.668, 0.166], [0.377, -3.387, 0.56]],
 "positions": [[-3.397, 0.034, -0.841], [-2.507, -1.176, -0.725], [-1.336, -0.896, -1.049], [-0.779, 0.431, -1.416], [-0.033, 0.849, -0.288], [1.109, 1.756, -0.586], [1.84, 2.497, 0.47], [1.425, 2.341, 1.781], [2.156, 2.954, 2.886], [0.34, 1.42, 2.134], [-0.299, 0.795, 1.188], [-0.502, -2.032, -0.892], [0.866, -2.245, -1.089], [1.347, -3.411, -0.995], [0.522, -4.388, -0.652], [-1.054, -3.675, -0.629], [-3.142, 0.848, -0.294], [-3.795, 0.164, -1.853], [-4.378, -0.399, -0.214], [-1.442, 1.238, -1.871], [-0.082, 0.297, -2.176], [1.391, 1.934, -1.495], [2.74, 2.929, 0.441], [2.014, 2.372, 3.854], [3.151, 3.233, 2.765], [-0.019, 1.335, 3.194], [-1.207, 0.19, 1.456], [1.536, -1.142, -1.23], [2.509, -3.648, -1.093], [0.723, -5.352, -0.484]]}

C=CCSSCC(F)F:

Energy above the relaxed shape: 5.220 eV

{"atoms": ["C", "C", "C", "S", "S", "C", "C", "F", "F", "H", "H", "H", "H", "H", "H", "H", "H"],
 "forces": [[-2.547, 3.465, 13.441], [2.531, -7.229, -10.356], [-3.152, 1.234, 1.898], [1.642, -0.15, -0.898], [-1.291, 0.777, 0.961], [11.12, -4.093, -2.712], [0.994, -0.799, 2.365], [0.674, 1.44, -0.675], [-3.916, 1.264, -0.502], [2.742, -5.507, -11.117], [-0.99, 3.936, 0.561], [-1.745, 3.035, 6.713], [1.29, 1.461, -0.31], [0.966, 0.018, -0.79], [-6.515, 4.031, 1.128], [-2.143, -1.849, 1.921], [0.343, -1.035, -1.626]],
 "positions": [[-1.936, 0.665, -1.335], [-1.967, 0.191, -0.063], [-1.661, -1.448, -0.157], [-0.178, -1.915, 0.642], [1.297, -1.222, -0.733], [1.465, 0.516, -0.104], [2.352, 0.402, 1.157], [2.45, 1.594, 1.772], [3.793, -0.1, 1.033], [-1.792, 0.471, -2.189], [-2.252, 1.611, -1.486], [-2.164, 0.382, 0.835], [-2.472, -2.08, 0.418], [-1.925, -1.813, -1.133], [0.719, 1.076, -0.008], [2.238, 1.133, -0.911], [1.923, -0.13, 2.044]]}

N#Cc1ccc([C@@H]2C=C2B(O)O)cc1:

Energy above the relaxed shape: 2.164 eV

{"atoms": ["N", "C", "C", "C", "C", "C", "C", "C", "C", "B", "O", "O", "C", "C", "H", "H", "H", "H", "H", "H", "H", "H"],
 "forces": [[-9.603, 5.463, 2.817], [10.344, -5.445, -3.895], [-4.46, 2.214, 2.219], [1.467, -2.874, -2.653], [-6.186, 0.074, -6.195], [2.693, 1.007, 3.699], [1.366, -2.782, -0.042], [-1.853, -2.106, 1.898], [2.065, 4.578, -0.365], [1.462, -0.755, -2.749], [-2.969, 0.665, 4.465], [1.252, 3.149, -0.334], [2.685, -0.039, 0.189], [2.511, -0.336, 2.278], [1.312, 0.319, 1.322], [0.465, 1.058, 2.313], [-0.876, 0.494, -0.705], [0.375, 0.346, -0.81], [0.677, -1.829, -1.638], [-0.967, -2.708, 0.242], [-1.06, 0.017, -0.645], [-0.7, -0.508, -1.411]],
 "positions": [[-4.07, 2.945, 1.802], [-3.165, 2.399, 1.572], [-1.9, 1.825, 1.032], [-1.875, 1.304, -0.192], [-0.618, 0.601, -0.508], [0.427, 0.586, 0.25], [1.718, 0.041, -0.15], [2.153, -0.15, -1.578], [1.625, -1.287, -1.092], [1.185, -2.713, -1.15], [0.411, -3.27, -0.278], [1.609, -3.494, -2.19], [0.26, 1.178, 1.546], [-0.867, 1.848, 1.914], [-2.748, 1.228, -0.917], [-0.651, 0.098, -1.58], [2.505, -0.067, 0.641], [2.386, 0.447, -2.413], [0.113, -2.595, 0.427], [1.349, -4.367, -2.173], [1.161, 1.171, 2.218], [-0.836, 2.326, 2.934]]}

CP(C)[C@@H](O)/C=C/c1ccncc1:

Energy above the relaxed shape: 11.732 eV

{"atoms": ["C", "P", "C", "C", "O", "C", "C", "C", "C", "C", "N", "C", "C", "H", "H", "H", "H", "H", "H", "H", "H", "H", "H", "H", "H", "H", "H"],
 "forces": [[0.705, 9.373, -3.736], [1.576, -2.271, 0.987], [1.438, 7.632, -0.089], [1.5, 4.015, 0.998], [1.542, -8.814, -2.694], [-21.044, -18.021, 0.419], [23.948, 17.833, 3.177], [-2.698, -1.17, 1.362], [-6.002, -8.062, 11.702], [10.413, 8.884, -4.066], [-3.666, -3.137, -4.481], [-2.952, 1.992, 3.046], [6.361, 1.494, -3.754], [-2.027, -2.628, 1.604], [2.699, -6.911, 0.435], [-1.361, 0.39, 0.993], [-0.302, -0.733, -1.458], [1.692, -6.478, 0.436], [-3.644, -0.179, 0.438], [-0.967, 0.463, 0.468], [-2.805, 7.968, -0.692], [-0.7, 0.034, -1.187], [-1.268, -0.8, -1.111], [-0.143, 1.145, -2.713], [-2.712, -1.611, -1.115], [1.076, -0.448, 0.5], [-0.659, 0.04, 0.535]],
 "positions": [[0.624, -2.6, 1.168], [-1.166, -2.455, 0.889], [-1.648, -3.132, 2.576], [-1.432, -0.756, 1.106], [-0.853, -0.166, 2.63], [-0.899, 0.278, -0.206], [-0.02, 0.883, 0.016], [0.615, 1.7, -1.275], [1.753, 2.629, -1.207], [2.026, 3.098, -2.288], [1.732, 2.953, -3.511], [0.739, 2.028, -3.718], [-0.168, 1.516, -2.431], [1.299, -1.913, 0.264], [1.059, -3.418, 1.36], [1.157, -1.968, 1.887], [-1.237, -2.509, 3.444], [-1.353, -4.034, 2.655], [-2.641, -2.973, 2.561], [-2.491, -0.65, 1.127], [-1.147, 0.625, 2.516], [-1.407, -0.036, -1.06], [0.592, 1.116, 0.952], [2.164, 2.568, -0.105], [3.078, 3.867, -2.082], [0.199, 2.035, -4.691], [-0.789, 0.699, -2.739]]}